# Calculated enthalpies of homolysis of CC#CC=CO (gas phase, 298.15 K, from a machine-learned potential, ±1.8 kJ/mol)

bond	radicals formed	enthalpy of homolysis (kJ/mol)
C-C	methyl radical ([CH3]) + [C]#CC=CO	487
C-C	[C]#CC + [CH]=CO	596
C-O	[CH]=CC#CC + hydroxyl radical ([OH])	481
C-H	[CH2]C#CC=CO + hydrogen atom ([H])	365
C-H	CC#C[C]=CO + hydrogen atom ([H])	441
C-H	CC#CC=[C]O + hydrogen atom ([H])	477
O-H	CC#CC=C[O] + hydrogen atom ([H])	337